**Conformers (calculated, isolated molecules, atoms numbered as in the SMILES, hydrogens last, from a machine-learned potential, ±0.004 eV)**

**CC#CCC(=O)OCCC#N**

{"conformer": "1", "shape": "C3-C4-C5-O6 114°; C4-C5-O7-C8 171°; C5-O7-C8-C9 -74°; O7-C8-C9-C10 -56°", "energy_above_the_lowest_ev": 0.000}
{"conformer": "2", "shape": "C3-C4-C5-O6 4°; C4-C5-O7-C8 -179°; C5-O7-C8-C9 77°; O7-C8-C9-C10 59°", "energy_above_the_lowest_ev": 0.033}
{"conformer": "3", "shape": "C3-C4-C5-O6 115°; C4-C5-O7-C8 178°; C5-O7-C8-C9 -79°; O7-C8-C9-C10 -174°", "energy_above_the_lowest_ev": 0.041}
{"conformer": "4", "shape": "C3-C4-C5-O6 -2°; C4-C5-O7-C8 178°; C5-O7-C8-C9 80°; O7-C8-C9-C10 174°", "energy_above_the_lowest_ev": 0.044}
{"conformer": "5", "shape": "C3-C4-C5-O6 122°; C4-C5-O7-C8 179°; C5-O7-C8-C9 79°; O7-C8-C9-C10 59°", "energy_above_the_lowest_ev": 0.047}

**CC#CCC(=O)OCCOC**

{"conformer": "1", "shape": "C3-C4-C5-O6 2°; C4-C5-O7-C8 180°; C5-O7-C8-C9 -81°; O7-C8-C9-O10 -67°; C8-C9-O10-C11 177°", "energy_above_the_lowest_ev": 0.000}
{"conformer": "2", "shape": "C3-C4-C5-O6 6°; C4-C5-O7-C8 -172°; C5-O7-C8-C9 98°; O7-C8-C9-O10 -61°; C8-C9-O10-C11 -77°", "energy_above_the_lowest_ev": 0.006}
{"conformer": "3", "shape": "C3-C4-C5-O6 107°; C4-C5-O7-C8 175°; C5-O7-C8-C9 -81°; O7-C8-C9-O10 -69°; C8-C9-O10-C11 175°", "energy_above_the_lowest_ev": 0.010}
{"conformer": "4", "shape": "C3-C4-C5-O6 -111°; C4-C5-O7-C8 -180°; C5-O7-C8-C9 -178°; O7-C8-C9-O10 70°; C8-C9-O10-C11 -179°", "energy_above_the_lowest_ev": 0.016}
{"conformer": "5", "shape": "C3-C4-C5-O6 102°; C4-C5-O7-C8 179°; C5-O7-C8-C9 176°; O7-C8-C9-O10 -71°; C8-C9-O10-C11 177°", "energy_above_the_lowest_ev": 0.017}

**CC#CCC(=O)OCO**

{"conformer": "1", "shape": "C3-C4-C5-O6 5°; C4-C5-O7-C8 -180°; C5-O7-C8-O9 68°; O7-C8-O9-H17 -74°; hydrogen bond O9-H···O6 2.22 Å", "energy_above_the_lowest_ev": 0.000}
{"conformer": "2", "shape": "C3-C4-C5-O6 -118°; C4-C5-O7-C8 -178°; C5-O7-C8-O9 -68°; O7-C8-O9-H17 73°; hydrogen bond O9-H···O6 2.20 Å", "energy_above_the_lowest_ev": 0.011}
{"conformer": "3", "shape": "C3-C4-C5-O6 123°; C4-C5-O7-C8 -179°; C5-O7-C8-O9 -67°; O7-C8-O9-H17 73°; hydrogen bond O9-H···O6 2.21 Å", "energy_above_the_lowest_ev": 0.022}
{"conformer": "4", "shape": "C3-C4-C5-O6 -2°; C4-C5-O7-C8 -180°; C5-O7-C8-O9 -179°; O7-C8-O9-H17 -70°", "energy_above_the_lowest_ev": 0.162}
{"conformer": "5", "shape": "C3-C4-C5-O6 -115°; C4-C5-O7-C8 -178°; C5-O7-C8-O9 -178°; O7-C8-O9-H17 -67°", "energy_above_the_lowest_ev": 0.163}

**CC#CCC(=O)OCOC(F)(F)F**

{"conformer": "1", "shape": "C3-C4-C5-O6 120°; C4-C5-O7-C8 175°; C5-O7-C8-O9 -80°; O7-C8-O9-C10 -82°; C8-O9-C10-F11 -178°", "energy_above_the_lowest_ev": 0.000}
{"conformer": "2", "shape": "C3-C4-C5-O6 121°; C4-C5-O7-C8 -177°; C5-O7-C8-O9 82°; O7-C8-O9-C10 86°; C8-O9-C10-F11 -58°", "energy_above_the_lowest_ev": 0.005}
{"conformer": "3", "shape": "C3-C4-C5-O6 -2°; C4-C5-O7-C8 -180°; C5-O7-C8-O9 180°; O7-C8-O9-C10 -91°; C8-O9-C10-F11 -64°", "energy_above_the_lowest_ev": 0.048}
{"conformer": "4", "shape": "C3-C4-C5-O6 125°; C4-C5-O7-C8 178°; C5-O7-C8-O9 -177°; O7-C8-O9-C10 88°; C8-O9-C10-F11 -60°", "energy_above_the_lowest_ev": 0.056}
{"conformer": "5", "shape": "C3-C4-C5-O6 114°; C4-C5-O7-C8 176°; C5-O7-C8-O9 179°; O7-C8-O9-C10 88°; C8-O9-C10-F11 -177°", "energy_above_the_lowest_ev": 0.057}

**CC#CCC(=O)OCS**

{"conformer": "1", "shape": "C3-C4-C5-O6 10°; C4-C5-O7-C8 -177°; C5-O7-C8-S9 77°; O7-C8-S9-H17 -80°", "energy_above_the_lowest_ev": 0.000}
{"conformer": "2", "shape": "C3-C4-C5-O6 129°; C4-C5-O7-C8 -179°; C5-O7-C8-S9 78°; O7-C8-S9-H17 -79°", "energy_above_the_lowest_ev": 0.010}
{"conformer": "3", "shape": "C3-C4-C5-O6 109°; C4-C5-O7-C8 177°; C5-O7-C8-S9 -77°; O7-C8-S9-H17 78°", "energy_above_the_lowest_ev": 0.014}
{"conformer": "4", "shape": "C3-C4-C5-O6 103°; C4-C5-O7-C8 177°; C5-O7-C8-S9 -77°; O7-C8-S9-H17 79°", "energy_above_the_lowest_ev": 0.015}
{"conformer": "5", "shape": "C3-C4-C5-O6 -3°; C4-C5-O7-C8 180°; C5-O7-C8-S9 -175°; O7-C8-S9-H17 -74°", "energy_above_the_lowest_ev": 0.101}

**CC#CCOC(=O)CC(F)F**

{"conformer": "1", "shape": "C3-C4-O5-C6 80°; C4-O5-C6-O7 3°; O5-C6-C8-C9 -153°; C6-C8-C9-F10 -173°", "energy_above_the_lowest_ev": 0.000}
{"conformer": "2", "shape": "C3-C4-O5-C6 81°; C4-O5-C6-O7 3°; O5-C6-C8-C9 -152°; C6-C8-C9-F10 70°", "energy_above_the_lowest_ev": 0.000}
{"conformer": "3", "shape": "C3-C4-O5-C6 -179°; C4-O5-C6-O7 0°; O5-C6-C8-C9 154°; C6-C8-C9-F10 -71°", "energy_above_the_lowest_ev": 0.003}
{"conformer": "4", "shape": "C3-C4-O5-C6 82°; C4-O5-C6-O7 2°; O5-C6-C8-C9 160°; C6-C8-C9-F10 -72°", "energy_above_the_lowest_ev": 0.009}
{"conformer": "5", "shape": "C3-C4-O5-C6 -179°; C4-O5-C6-O7 1°; O5-C6-C8-C9 45°; C6-C8-C9-F10 180°", "energy_above_the_lowest_ev": 0.021}